**Bonds broken and formed, calculated (gas phase, 298.15 K, bond dissociation enthalpies in kcal/mol, ±0.5 kcal/mol)**

C=CCCC(=S)OCCCl + C (methane) → CCCCl + C=CCCC(O)=S; broken C-O in C=CCCC(=S)OCCCl 63.7, C-H in C (methane) 104.7; formed C-C in CCCCl 89.6, O-H in C=CCCC(O)=S 84.2; ΔH 168.4 - 173.8 = -5.4 kcal/mol

C=CCOC(=S)CC#N + CCl (chloromethane) → CCOC(=S)CC#N + C=CCl (vinyl chloride); broken C-C in C=CCOC(=S)CC#N 100.2, C-Cl in CCl (chloromethane) 83.6; formed C-C in CCOC(=S)CC#N 91.3, C-Cl in C=CCl (vinyl chloride) 94.6; ΔH 183.8 - 185.9 = -2.1 kcal/mol